Isomers (computed, gas phase, 298.15 K)

C12H19F3 (±0.7 kcal/mol)

| isomer | enthalpy above the lowest of these (kcal/mol) |
| --- | --- |
| FC(F)(F)[C@H]1CC[C@@H]2CCCCC[C@H]2C1 | 0.0 |
| FC(F)(F)[C@H]1CCC[C@@H]2CCCC[C@H]2C1 | 0.2 |
| FC(F)(F)C1CC[C@H]2CCCC[C@@H]2CC1 | 0.6 |
| FC(F)(F)[C@H]1CCC[C@H]2CCCCC[C@@H]21 | 3.5 |
| FC(F)(F)[C@H]1CC[C@@H]2CCCCCC[C@@H]21 | 7.3 |
| CC[C@H]1C[C@@H](C2CC2)CC[C@@H]1C(F)(F)F | 20.9 |
| C=C[C@H](C[C@@H](C=C)C(F)(F)F)C(C)(C)C | 33.1 |

C6H16N2O2S (±0.5 kcal/mol)

| isomer | enthalpy above the lowest of these (kcal/mol) |
| --- | --- |
| CC(C)(C)CS(=O)(=O)NCN | 0.0 |
| CC(C)(C)CNS(=O)(=O)CN | 0.5 |
| CC(C)CS(=O)(=O)NCCN | 3.1 |
| CC(C)CNS(=O)(=O)CCN | 4.2 |
| CCCS(=O)(=O)NCN(C)C | 14.3 |
| CCCNS(=O)(=O)CN(C)C | 17.3 |
| CN(C)C[C@H](N)CS(C)(=O)=O | 18.4 |

C5H5N3O2 (±0.5 kcal/mol)

| isomer | enthalpy above the lowest of these (kcal/mol) |
| --- | --- |
| Nc1nc(=O)[nH]cc1C=O | 0.0 |
| N#CCNC(=O)OCC#N | 27.6 |
| N#CCOC(=O)[C@H](N)C#N | 38.3 |
| [N-]=[N+]=NC(=O)/C=C/CC=O | 70.3 |
| N#CC[C@H](C#N)C[N+](=O)[O-] | 93.6 |
| N#CCC[C@H](C#N)[N+](=O)[O-] | 96.7 |
| N#CC/N=C/C=C/[N+](=O)[O-] | 116.2 |
| N#CC/C=C/C=N/[N+](=O)[O-] | 120.8 |

C4HN3O3 (±0.5 kcal/mol)

| isomer | enthalpy above the lowest of these (kcal/mol) |
| --- | --- |
| N#Cc1nc([N+](=O)[O-])co1 | 0.0 |
| N#Cc1coc([N+](=O)[O-])n1 | 1.9 |
| O=C(O)C#Cc1nnon1 | 2.9 |
| N#Cc1cc([N+](=O)[O-])no1 | 24.8 |
| N#Cc1cc([N+](=O)[O-])on1 | 25.2 |

C4H6N2O4 (±0.2 kcal/mol)

| isomer | enthalpy above the lowest of these (kcal/mol) |
| --- | --- |
| O=C1N[C@H]([N+](=O)[O-])[C@H]1CO | 0.0 |
| O=C1N[C@H]([N+](=O)[O-])[C@@H]1CO | 0.6 |

C11H10N2 (±0.2 kcal/mol)

| isomer | enthalpy above the lowest of these (kcal/mol) |
| --- | --- |
| N#CC/N=C/C=C/c1ccccc1 | 0.0 |
| N#CC/N=C/C=C\c1ccccc1 | 1.2 |
| N#CC/N=C\C=C\c1ccccc1 | 2.5 |
| N#CC/N=C\C=C/c1ccccc1 | 5.7 |

C17H26N2O (±0.3 kcal/mol)

| isomer | enthalpy above the lowest of these (kcal/mol) |
| --- | --- |
| CC(C)c1nccnc1C[C@H]1CC[C@@H]2CCCO[C@H]2C1 | 0.0 |
| CC(C)c1nccnc1C[C@H]1CC[C@@H]2CCCO[C@@H]2C1 | 0.9 |
| CC(C)c1nccnc1C[C@H]1CC[C@H]2CCCO[C@H]2C1 | 3.7 |
| CC(C)c1nccnc1C[C@H]1CC[C@H]2CCCO[C@@H]2C1 | 6.1 |

C9H12O (±0.2 kcal/mol)

| isomer | enthalpy above the lowest of these (kcal/mol) |
| --- | --- |
| C=C(C)/C=C/[C@H]1C[C@H]1C=O | 0.0 |
| C=C(C)/C=C/[C@H]1C[C@@H]1C=O | 0.2 |
| C=C(C)/C=C\[C@H]1C[C@@H]1C=O | 2.9 |
| C=C(C)/C=C\[C@H]1C[C@H]1C=O | 4.3 |